Reaction thermochemistry, calculated (isolated molecules, 298.15 K, from a machine-learned potential, ±3 kJ/mol)

reaction,type,reaction enthalpy (kJ/mol),ΔG (kJ/mol)
CON1CCC(OC(C)=O)CC1=O + C = CC + CON1CCC(OC=O)CC1=O,exchange of groups with methane,43.3,42.0